## Computed electron affinities of radicals (gas phase, 298.15 K, ±2 kJ/mol)

radical: anion; electron affinity (kJ/mol)
N#C[CH]OC(=O)NCCN: N#C[CH-]OC(=O)NCCN; 145
N#CCOC(=O)[N]CCN: N#CCOC(=O)[N-]CCN; 327